# Enthalpies of homolysis, computed (isolated molecules, 298.15 K, ±0.6 kcal/mol)

## COC(=O)CS(=O)(=O)NCCc1ccccc1

| bond | radicals formed | enthalpy of homolysis (kcal/mol) |
| --- | --- | --- |
| C-H | COC(=O)CS(=O)(=O)NCCc1cc[c]cc1 + [H] | 113.0 |
| C-H | COC(=O)CS(=O)(=O)NCCc1c[c]ccc1 + [H] | 112.6 |
| C-H | COC(=O)CS(=O)(=O)NCCc1[c]cccc1 + [H] | 112.4 |
| N-H | COC(=O)CS(=O)(=O)[N]CCc1ccccc1 + [H] | 104.0 |
| C-C | [CH2]CNS(=O)(=O)CC(=O)OC + [c]1ccccc1 | 103.6 |
| C-O | C[O] + O=[C]CS(=O)(=O)NCCc1ccccc1 | 102.1 |
| C-H | [CH2]OC(=O)CS(=O)(=O)NCCc1ccccc1 + [H] | 100.2 |
| C-H | COC(=O)[CH]S(=O)(=O)NCCc1ccccc1 + [H] | 97.5 |
| C-H | COC(=O)CS(=O)(=O)N[CH]Cc1ccccc1 + [H] | 94.3 |
| C-C | CO[C]=O + [CH2]S(=O)(=O)NCCc1ccccc1 | 93.6 |
| C-N | COC(=O)CS([NH])(=O)=O + [CH2]Cc1ccccc1 | 93.0 |
| C-H | COC(=O)CS(=O)(=O)NC[CH]c1ccccc1 + [H] | 90.9 |
| C-O | [CH3] + [O]C(=O)CS(=O)(=O)NCCc1ccccc1 | 89.9 |
| N-S | COC(=O)C[S](=O)=O + [NH]CCc1ccccc1 | 78.1 |
| C-C | [CH2]NS(=O)(=O)CC(=O)OC + [CH2]c1ccccc1 | 73.8 |
| C-S | [CH2]C(=O)OC + O=[S](=O)NCCc1ccccc1 | 68.1 |

## COC(=O)CS(=O)(=O)NCCl

| bond | radicals formed | enthalpy of homolysis (kcal/mol) |
| --- | --- | --- |
| N-H | COC(=O)CS(=O)(=O)[N]CCl + [H] | 109.0 |
| C-O | C[O] + O=[C]CS(=O)(=O)NCCl | 102.0 |
| C-H | [CH2]OC(=O)CS(=O)(=O)NCCl + [H] | 100.5 |
| C-H | COC(=O)[CH]S(=O)(=O)NCCl + [H] | 98.9 |
| C-H | COC(=O)CS(=O)(=O)N[CH]Cl + [H] | 97.3 |
| C-C | CO[C]=O + [CH2]S(=O)(=O)NCCl | 94.6 |
| C-N | COC(=O)CS([NH])(=O)=O + [CH2]Cl | 91.8 |
| C-O | [CH3] + [O]C(=O)CS(=O)(=O)NCCl | 91.5 |
| C-Cl | [CH2]NS(=O)(=O)CC(=O)OC + [Cl] | 81.3 |
| N-S | COC(=O)C[S](=O)=O + [NH]CCl | 78.2 |
| C-S | [CH2]C(=O)OC + O=[S](=O)NCCl | 70.5 |